Tautomeric equilibria (computed, isolated molecules, 298.15 K, machine-learned potential, ±1.6 kJ/mol)

tautomer A	tautomer B	ΔH (A to B) (kJ/mol)	ΔG (A to B) (kJ/mol)
O=C(O)CC(=O)CCl	O=C(C=C(O)O)CCl	18.0	22.4
O=C(O)CC(=O)CCl	O=C(O)CC(O)=CCl	30.0	30.8
O=C(O)CC(=O)CCl	O=C(O)C=C(O)CCl	-9.2	-4.9
O=C(O)CC(=O)CCl	OC(O)=CC(O)=CCl	95.0	97.9
CCCCCOC(C)=O	C=C(O)OCCCCC	106.8	109.0
CC#CCC(=O)C(C)=O	CC#CC=C(O)C(C)=O	-9.5	-6.0
CC#CCC(=O)C(C)=O	C=C(O)C(=O)CC#CC	19.9	24.9
CC#CCC(=O)C(C)=O	C=C(O)C(O)=CC#CC	41.3	46.1